# Bond lengths and angles, computed (isolated molecules, atoms numbered as in the SMILES, hydrogens last)

## C[C@@H](c1ccc2ccccc2c1)c1cccc2c1CCCO2

bond: length (Å)
C1-C2: 1.530
C2-C3: 1.518
C3:C4: 1.418
C4:C5: 1.370
C5:C6: 1.417
C6:C7: 1.417
C7:C8: 1.371
C8:C9: 1.413
C9:C10: 1.371
C10:C11: 1.417
C11:C12: 1.417
C2-C13: 1.516
C13:C14: 1.390
C14:C15: 1.394
C15:C16: 1.381
C16:C17: 1.395
C17:C18: 1.397
C18-C19: 1.509
C19-C20: 1.522
C20-C21: 1.510
C21-O22: 1.423
C12:C3: 1.373
C18:C13: 1.411
C11:C6: 1.418
O22-C17: 1.366

angle: value (degrees)
C1-C2-C3: 109.2
C1-C2-C13: 114.2
C3-C2-C13: 111.8
C2-C3-C4: 119.1
C2-C3-C12: 121.9
C4-C3-C12: 118.9
C3-C4-C5: 121.2
C4-C5-C6: 120.6
C5-C6-C7: 122.2
C5-C6-C11: 118.6
C7-C6-C11: 119.2
C6-C7-C8: 120.6
C7-C8-C9: 120.2
C8-C9-C10: 120.3

## C[C@@H](c1ccc2ccccc2c1)n1cccn1

bond: length (Å)
C1-C2: 1.521
C2-C3: 1.512
C3:C4: 1.418
C4:C5: 1.369
C5:C6: 1.418
C6:C7: 1.416
C7:C8: 1.371
C8:C9: 1.412
C9:C10: 1.371
C10:C11: 1.416
C11:C12: 1.418
C2-N13: 1.460
N13:C14: 1.352
C14:C15: 1.378
C15:C16: 1.405
C16:N17: 1.331
C12:C3: 1.371
N17:N13: 1.345
C11:C6: 1.418

angle: value (degrees)
C1-C2-C3: 112.3
C1-C2-N13: 110.4
C3-C2-N13: 110.9
C2-C3-C4: 119.9
C2-C3-C12: 120.5
C4-C3-C12: 119.6
C3-C4-C5: 120.4
C4-C5-C6: 121.0
C5-C6-C7: 122.1
C5-C6-C11: 118.8
C7-C6-C11: 119.1
C6-C7-C8: 120.7
C7-C8-C9: 120.2
C8-C9-C10: 120.3

## C[C@@H](c1ccc2ccnnc2c1)[C@@]12CCCC[C@@H]1S2

bond: length (Å)
C1-C2: 1.527
C2-C3: 1.512
C3:C4: 1.426
C4:C5: 1.367
C5:C6: 1.417
C6:C7: 1.402
C7:C8: 1.371
C8:N9: 1.359
N9:N10: 1.302
N10:C11: 1.364
C11:C12: 1.418
C2-C13: 1.529
C13-C14: 1.529
C14-C15: 1.526
C15-C16: 1.522
C16-C17: 1.522
C17-C18: 1.510
C18-S19: 1.822
C12:C3: 1.371
C18-C13: 1.487
C11:C6: 1.411
S19-C13: 1.835

angle: value (degrees)
C1-C2-C3: 113.8
C1-C2-C13: 109.7
C3-C2-C13: 111.5
C2-C3-C4: 118.2
C2-C3-C12: 123.0
C4-C3-C12: 118.9
C3-C4-C5: 121.7
C4-C5-C6: 119.9
C5-C6-C7: 125.0
C5-C6-C11: 118.9
C7-C6-C11: 116.1
C6-C7-C8: 117.6
C7-C8-N9: 123.8
C8-N9-N10: 119.8